**Conformers, computed (gas phase, atoms numbered as in the SMILES, hydrogens last, from a machine-learned potential, ±0.4 kJ/mol)**

C=C[C@H](C(C)=O)[C@@H](C)[C@@H]1CCC[C@H](N)S1

conformer	shape	energy above the lowest (kJ/mol)
1	C1-C2-C3-C4 -111°; C2-C3-C4-C5 96°; C2-C3-C7-C8 -178°; C3-C7-C9-C10 -68°; C12-C13-N14-H35 -63°; C7 on C9 equatorial; N14 on C13 equatorial	0.0
2	C1-C2-C3-C4 -121°; C2-C3-C4-C5 83°; C2-C3-C7-C8 46°; C3-C7-C9-C10 164°; C12-C13-N14-H35 179°; C7 on C9 equatorial; N14 on C13 equatorial	2.3
3	C1-C2-C3-C4 -106°; C2-C3-C4-C5 -54°; C2-C3-C7-C8 176°; C3-C7-C9-C10 -69°; C12-C13-N14-H35 -62°; C7 on C9 equatorial; N14 on C13 equatorial	3.7
4	C1-C2-C3-C4 35°; C2-C3-C4-C5 86°; C2-C3-C7-C8 -173°; C3-C7-C9-C10 -65°; C12-C13-N14-H35 178°; C7 on C9 equatorial; N14 on C13 equatorial	6.5
5	C1-C2-C3-C4 -133°; C2-C3-C4-C5 145°; C2-C3-C7-C8 -73°; C3-C7-C9-C10 -90°; C12-C13-N14-H35 179°; C7 on C9 equatorial; N14 on C13 equatorial	8.4

C=C[C@H](C(C)=O)N(C)[C@H](NC[C@@H]1O[C@H]1C)OC

conformer	shape	energy above the lowest (kJ/mol)
1	C1-C2-C3-C4 -118°; C2-C3-C4-C5 178°; C2-C3-N7-C8 58°; C3-N7-C9-N10 71°; N7-C9-N10-C11 174°	0.0
2	C1-C2-C3-C4 -113°; C2-C3-C4-C5 86°; C2-C3-N7-C8 176°; C3-N7-C9-N10 -67°; N7-C9-N10-C11 163°	0.5
3	C1-C2-C3-C4 -103°; C2-C3-C4-C5 -59°; C2-C3-N7-C8 -59°; C3-N7-C9-N10 -174°; N7-C9-N10-C11 79°	2.5
4	C1-C2-C3-C4 -108°; C2-C3-C4-C5 90°; C2-C3-N7-C8 -57°; C3-N7-C9-N10 -168°; N7-C9-N10-C11 70°	3.1
5	C1-C2-C3-C4 103°; C2-C3-C4-C5 -54°; C2-C3-N7-C8 -69°; C3-N7-C9-N10 48°; N7-C9-N10-C11 165°; hydrogen bond N10-H···O6 2.29 Å	6.2

C=C[C@H](C(C)=O)N(C)[C@@H](NC[C@H]1O[C@H]1C)OC

conformer	shape	energy above the lowest (kJ/mol)
1	C1-C2-C3-C4 -102°; C2-C3-C4-C5 -65°; C2-C3-N7-C8 -60°; C3-N7-C9-N10 66°; N7-C9-N10-C11 -148°	0.0
2	C1-C2-C3-C4 -103°; C2-C3-C4-C5 -76°; C2-C3-N7-C8 -174°; C3-N7-C9-N10 -45°; N7-C9-N10-C11 -170°	2.6
3	C1-C2-C3-C4 -132°; C2-C3-C4-C5 -175°; C2-C3-N7-C8 -73°; C3-N7-C9-N10 57°; N7-C9-N10-C11 -170°	4.3
4	C1-C2-C3-C4 -125°; C2-C3-C4-C5 -177°; C2-C3-N7-C8 57°; C3-N7-C9-N10 85°; N7-C9-N10-C11 -172°	6.0
5	C1-C2-C3-C4 -134°; C2-C3-C4-C5 -174°; C2-C3-N7-C8 -74°; C3-N7-C9-N10 58°; N7-C9-N10-C11 -171°	9.6

C=C[C@H](C(C)=O)c1cccc(NC(=O)OB(O)c2cccnn2)c1

conformer	shape	energy above the lowest (kJ/mol)
1	C1-C2-C3-C4 -118°; C2-C3-C4-C5 -50°; C2-C3-C7-C8 -165°; C10-C11-N12-C13 -153°; C11-N12-C13-O14 175°; hydrogen bond O17-H···O14 1.83 Å	0.0
2	C1-C2-C3-C4 -125°; C2-C3-C4-C5 156°; C2-C3-C7-C8 69°; C10-C11-N12-C13 5°; C11-N12-C13-O14 -1°; hydrogen bond O17-H···O14 1.86 Å	8.6
3	C1-C2-C3-C4 -114°; C2-C3-C4-C5 -48°; C2-C3-C7-C8 -4°; C10-C11-N12-C13 -3°; C11-N12-C13-O14 -178°; hydrogen bond O17-H···O14 1.85 Å	13.4
4	C1-C2-C3-C4 -113°; C2-C3-C4-C5 -54°; C2-C3-C7-C8 166°; C10-C11-N12-C13 -7°; C11-N12-C13-O14 -179°; hydrogen bond O17-H···O14 1.85 Å	15.0
5	C1-C2-C3-C4 -124°; C2-C3-C4-C5 155°; C2-C3-C7-C8 66°; C10-C11-N12-C13 116°; C11-N12-C13-O14 -162°	36.9